Conformers, computed (isolated molecules, atoms numbered as in the SMILES, hydrogens last, ±0.4 kJ/mol):

O[C@H]1CC[C@H](/N=N/[C@@H]2CCCNCC2)C1:

conformer	shape	ΔE (kJ/mol)
1	H16-O1-C2-C3 -174°; C4-C5-N6-N7 122°; N6-N7-C8-C9 -132°	0.0
2	H16-O1-C2-C3 62°; C4-C5-N6-N7 126°; N6-N7-C8-C9 -107°	4.1
3	H16-O1-C2-C3 -58°; C4-C5-N6-N7 122°; N6-N7-C8-C9 -133°	4.5
4	H16-O1-C2-C3 -174°; C4-C5-N6-N7 130°; N6-N7-C8-C9 19°	5.4
5	H16-O1-C2-C3 -174°; C4-C5-N6-N7 -10°; N6-N7-C8-C9 -129°	6.3

O[C@H]1CC[C@@H](/N=N/[C@H]2CCCNCC2)C1:

conformer	shape	ΔE (kJ/mol)
1	H16-O1-C2-C3 -75°; C4-C5-N6-N7 -121°; N6-N7-C8-C9 131°; hydrogen bond O1-H···N6 2.10 Å	0.0
2	H16-O1-C2-C3 -89°; C4-C5-N6-N7 77°; N6-N7-C8-C9 126°; hydrogen bond O1-H···N7 1.97 Å	1.1
3	H16-O1-C2-C3 -162°; C4-C5-N6-N7 -115°; N6-N7-C8-C9 129°	10.0
4	H16-O1-C2-C3 65°; C4-C5-N6-N7 -124°; N6-N7-C8-C9 128°	10.5
5	H16-O1-C2-C3 177°; C4-C5-N6-N7 -127°; N6-N7-C8-C9 120°	11.7

O=Cc1cc2sccc2c2ccc(C(F)F)cc12:

conformer	shape	ΔE (kJ/mol)
1	O1-C2-C3-C4 -178°; C12-C13-C14-F15 -131°	0.0
2	O1-C2-C3-C4 0°; C12-C13-C14-F15 169°	6.2

COc1ccc(C[C@H](F)c2ccc(N)cc2)cc1:

conformer	shape	ΔE (kJ/mol)
1	C1-O2-C3-C4 -179°; C5-C6-C7-C8 82°; C6-C7-C8-F9 -174°; C7-C8-C10-C11 -94°; C12-C13-N14-H29 -27°	0.0
2	C1-O2-C3-C4 179°; C5-C6-C7-C8 -91°; C6-C7-C8-F9 -175°; C7-C8-C10-C11 -99°; C12-C13-N14-H29 -26°	0.3
3	C1-O2-C3-C4 -179°; C5-C6-C7-C8 -91°; C6-C7-C8-F9 -175°; C7-C8-C10-C11 -99°; C12-C13-N14-H29 27°	0.5
4	C1-O2-C3-C4 -1°; C5-C6-C7-C8 94°; C6-C7-C8-F9 66°; C7-C8-C10-C11 -89°; C12-C13-N14-H29 -156°	1.7

O=C1OC[C@H](CCl)[C@H]1C(F)F:

conformer	shape	ΔE (kJ/mol)
1	C4-C5-C6-Cl7 -62°; C5-C8-C9-F10 -67°	0.0
2	C4-C5-C6-Cl7 59°; C5-C8-C9-F10 -69°	1.7
3	C4-C5-C6-Cl7 -178°; C5-C8-C9-F10 -65°	4.7
4	C4-C5-C6-Cl7 60°; C5-C8-C9-F10 -165°	9.6
5	C4-C5-C6-Cl7 -62°; C5-C8-C9-F10 -46°	9.8

CN(C)C(=N)CS(C)(=O)=O:

conformer	shape	ΔE (kJ/mol)
1	C1-N2-C4-N5 153°; N2-C4-C6-S7 98°; C4-C6-S7-C8 71°	0.0
2	C1-N2-C4-N5 6°; N2-C4-C6-S7 -86°; C4-C6-S7-C8 -63°	3.5
3	C1-N2-C4-N5 -3°; N2-C4-C6-S7 -94°; C4-C6-S7-C8 -63°	4.7
4	C1-N2-C4-N5 -154°; N2-C4-C6-S7 71°; C4-C6-S7-C8 42°	5.1